Calculated conformers (gas phase, atoms numbered as in the SMILES, hydrogens last, ±0.4 kJ/mol)

CCS(=O)(=O)c1nsc(C=O)c1C

conformer	shape	energy above the lowest (kJ/mol)
1	C1-C2-S3-O4 174°; C2-S3-C6-N7 -11°; S8-C9-C10-O11 0°	0.0
2	C1-C2-S3-O4 -64°; C2-S3-C6-N7 2°; S8-C9-C10-O11 -1°	0.9
3	C1-C2-S3-O4 -175°; C2-S3-C6-N7 12°; S8-C9-C10-O11 -177°	5.2
4	C1-C2-S3-O4 67°; C2-S3-C6-N7 0°; S8-C9-C10-O11 178°	6.1
5	C1-C2-S3-O4 66°; C2-S3-C6-N7 0°; S8-C9-C10-O11 -180°	6.7

O=Cn1cccc1OCN(O)c1noc(/C=N/O)n1

conformer	shape	energy above the lowest (kJ/mol)
1	O1-C2-N3-C4 179°; C6-C7-O8-C9 -75°; C7-O8-C9-N10 -77°; O8-C9-N10-O11 -64°; C9-N10-O11-H26 71°; hydrogen bond O11-H···O1 1.83 Å	0.0
2	O1-C2-N3-C4 175°; C6-C7-O8-C9 -77°; C7-O8-C9-N10 -91°; O8-C9-N10-O11 -60°; C9-N10-O11-H26 75°; hydrogen bond O11-H···O1 1.90 Å	9.2
3	O1-C2-N3-C4 -1°; C6-C7-O8-C9 -65°; C7-O8-C9-N10 -65°; O8-C9-N10-O11 -52°; C9-N10-O11-H26 -137°	11.7
4	O1-C2-N3-C4 0°; C6-C7-O8-C9 -7°; C7-O8-C9-N10 -175°; O8-C9-N10-O11 76°; C9-N10-O11-H26 -120°	18.4
5	O1-C2-N3-C4 -176°; C6-C7-O8-C9 10°; C7-O8-C9-N10 176°; O8-C9-N10-O11 -62°; C9-N10-O11-H26 70°	20.2